**Geometry, calculated (gas phase, Å, at the energy minimum)**

23
C12H9NO
H -1.0344 0.9295 1.3962
C -2.0291 -1.7580 -1.0533
C 0.1134 -1.4983 -1.6291
H 3.7255 1.6465 0.2704
H 2.4074 -0.0202 -0.9726
C -1.0862 -2.2185 -1.9150
H 0.2900 2.6054 2.6395
H -1.2319 -2.9787 -2.6619
H -3.6226 -2.4438 0.1816
C 2.0887 2.2324 1.5316
C 2.6846 1.4872 0.5105
C 1.9401 0.5510 -0.1835
C 0.5912 0.3392 0.1255
C 0.0045 1.0887 1.1502
H -3.7663 -2.8546 -1.5313
C -3.4568 -2.0822 -0.8325
H 1.0655 -1.6027 -2.1180
C 0.7455 2.0281 1.8484
O -1.4922 -0.7977 -0.2502
H -4.0838 -1.2045 -0.9849
N 3.4744 3.9919 2.8350
C -0.1828 -0.6455 -0.6090
C 2.8556 3.2048 2.2522

Structure: Cc1ccc(-c2ccc(C#N)cc2)o1